**Geometry of CN[C@@H]1NCC[C@@H]1NOCOc1snc2c1[C@H](S(C)(=O)=O)CC2, C13H22N4O4S2 (computed, gas phase, Å, at the energy minimum)**

45
CN[C@@H]1NCC[C@@H]1NOCOc1snc2c1[C@H](S(C)(=O)=O)CC2 C13H22N4O4S2
S -0.4791 1.8228 3.8041
H 1.6938 -0.6195 4.8787
H 1.3311 -2.2790 -1.8017
C -0.1128 1.7781 -3.5777
H -2.1509 2.3044 2.2184
H -2.1587 0.2035 3.9661
H -2.2980 -2.0285 -0.3545
H 3.0310 -1.8638 -1.6462
O -0.8687 -1.0485 -1.3085
C 0.5488 -1.5285 3.3328
H 0.7106 2.1999 -2.9982
C 0.7839 -0.4434 -3.7307
S 0.4179 -2.1761 1.0124
H 1.1897 -0.2040 -5.7457
C -0.5237 -0.7427 2.8548
H 0.8909 2.3694 -5.4288
H 0.4716 0.3556 -1.3255
O 0.9559 1.7894 3.7667
H 0.9740 -2.1624 5.3587
C -1.0671 2.3794 2.2356
N 1.1674 0.3435 -4.9005
H -0.7571 3.4197 2.1663
N 1.1374 -2.3500 2.4984
H -0.9777 2.4295 -3.4860
H -0.6222 1.7892 1.4407
N 1.9031 -0.5308 -2.7952
C -0.7532 -1.0033 1.5333
H -2.7595 -0.3616 -0.8980
H 2.7051 -0.1371 -3.2660
C 0.3231 1.5394 -5.0123
N -0.4931 0.3095 -1.6609
H -0.5571 1.3760 -5.6435
O -1.7021 -0.4137 0.7836
O -1.1441 2.5830 4.8247
C -0.4622 -0.4958 5.2168
H -1.1936 -1.1974 5.6152
C -1.0726 0.1296 3.9295
C -0.3900 0.3563 -3.1061
H 2.4284 -2.5735 -3.1581
C 2.1914 -1.8855 -2.3375
C -1.9785 -0.9933 -0.4837
H -1.3364 0.0089 -3.5234
H 0.4625 -1.4517 -4.0100
H -0.2723 0.2570 5.9790
C 0.8131 -1.2538 4.7832

Rotational constants (GHz): 0.413, 0.122, 0.107